Geometry and vibrations (computed, gas phase, Å, at the energy minimum)

O=[N+]([O-])c1ccc(/C=C\C=C\[SiH3])cc1, C10H11NO2Si:

Frequencies (harmonic, cm-1): 28, 41, 62, 78, 105, 123, 167, 184, 225, 274, 298, 330, 382, 419, 433, 508, 530, 577, 631, 639, 648, 693, 723, 749, 783, 813, 826, 854, 856, 870, 892, 946, 955, 974, 986, 989, 1001, 1034, 1036, 1083, 1122, 1134, 1199, 1200, 1228, 1280, 1327, 1337, 1342, 1385, 1426, 1444, 1532, 1580, 1610, 1646, 1647, 1672, 2248, 2250, 2255, 3119, 3149, 3159, 3170, 3190, 3204, 3234, 3235
Zero-point energy: 484.9 kJ/mol
Entropy at 298.15 K (vibrations below 60 cm^-1 counted as 60): 495.9 J/(mol K)
Rotational constants (GHz): 1.171, 0.239, 0.207

25
C10H11NO2Si
C -0.0594 -0.7779 3.1170
C -0.7423 0.9711 -1.8482
H 1.9464 1.8926 -2.9704
C -1.9528 0.4979 -1.1983
C -0.7317 1.5155 -3.0806
H -1.6805 1.5721 -3.6091
C -1.0755 -0.4060 2.2512
O 2.0111 -1.5473 4.6834
H 2.1883 -1.9149 0.8426
N 2.1872 -1.7066 3.4844
H 0.7103 3.6076 -4.1314
H -1.9930 0.0035 2.6513
C 1.2750 -1.4785 1.2147
H 0.3539 -1.2609 -0.6998
H -2.8790 0.7138 -1.7187
C -2.0405 -0.1227 -0.0059
H -3.0323 -0.3219 0.3830
H 0.1846 0.9044 -1.2897
C 1.1054 -1.3036 2.5790
C -0.9316 -0.5367 0.8643
Si 0.8133 2.1566 -3.8788
H -0.1547 -0.6710 4.1858
C 0.2494 -1.0961 0.3624
O 3.1986 -2.1766 2.9844
H 1.0497 1.4856 -5.1726

O=[N+]([O-])c1ccc(/C=C/C=C/c2cccs2)cc1, C14H11NO2S:

Frequencies (harmonic, cm-1): 17, 27, 37, 55, 58, 101, 112, 173, 193, 215, 233, 304, 331, 350, 383, 417, 456, 494, 509, 518, 536, 584, 639, 647, 679, 696, 707, 709, 761, 768, 816, 840, 841, 845, 871, 873, 880, 896, 916, 946, 984, 994, 1008, 1031, 1064, 1099, 1123, 1134, 1166, 1200, 1217, 1235, 1247, 1276, 1318, 1324, 1331, 1345, 1359, 1382, 1400, 1444, 1471, 1534, 1558, 1579, 1639, 1644, 1661, 1672, 3141, 3147, 3153, 3160, 3188, 3202, 3210, 3228, 3234, 3235, 3256
Zero-point energy: 568.4 kJ/mol
Entropy at 298.15 K (vibrations below 60 cm^-1 counted as 60): 538.9 J/(mol K)
Rotational constants (GHz): 2.088, 0.091, 0.087

29
C14H11NO2S
C -1.3616 1.6582 -0.0268
H 1.1051 0.4176 0.2669
C 3.4634 -5.4914 -0.1138
C 2.2298 -5.9995 -0.4056
H -0.2012 4.8016 0.6136
C -2.2289 4.2878 0.1749
H 4.3521 -6.0972 -0.0339
H 1.9595 -7.0248 -0.5923
C -0.9633 0.2594 -0.1450
H -0.2421 -2.3015 -0.3609
C 3.4353 -4.0852 0.0708
C 0.2783 -0.2389 0.0197
C -0.4599 2.6891 0.2775
H -3.4144 1.2063 -0.4602
O -1.8465 6.5281 0.5472
C 2.1809 -3.5434 -0.0828
H -1.7614 -0.4336 -0.3897
C 1.8217 -2.1492 0.0418
C 0.5832 -1.6397 -0.1168
H -4.1871 3.5625 -0.2760
C -3.1520 3.3003 -0.1266
H 2.6401 -1.4797 0.2845
S 1.0320 -4.7767 -0.4564
C -0.8855 4.0016 0.3796
H 0.5853 2.4676 0.4358
N -2.6834 5.6760 0.2844
C -2.7077 1.9906 -0.2253
O -3.8725 5.8993 0.1069
H 4.3009 -3.4851 0.3085

O=[N+]([O-])c1ccc(/C=C\C=C/c2cccs2)cc1, C14H11NO2S:

Frequencies (harmonic, cm-1): 19, 30, 34, 53, 74, 93, 130, 179, 214, 237, 262, 293, 355, 380, 419, 442, 492, 500, 529, 558, 582, 600, 636, 660, 676, 700, 710, 739, 761, 777, 784, 798, 818, 850, 856, 870, 873, 891, 919, 982, 988, 999, 1007, 1033, 1042, 1073, 1100, 1123, 1134, 1184, 1200, 1221, 1239, 1266, 1307, 1330, 1344, 1369, 1384, 1400, 1432, 1456, 1487, 1531, 1551, 1579, 1627, 1644, 1650, 1669, 3153, 3157, 3173, 3179, 3189, 3205, 3210, 3228, 3234, 3235, 3254
Zero-point energy: 570.4 kJ/mol
Entropy at 298.15 K (vibrations below 60 cm^-1 counted as 60): 530.4 J/(mol K)
Rotational constants (GHz): 1.420, 0.120, 0.114

29
C14H11NO2S
H -0.2282 1.6369 -1.7121
C 0.5719 1.0223 1.5950
C 0.2330 1.6440 0.3109
H -0.0002 -1.7290 3.5293
H 0.8598 -0.9311 -0.4033
O 1.1790 -1.7750 5.6035
C 0.0514 -0.2166 1.9904
C -1.0347 -0.6977 -3.2896
C 1.7811 1.1554 3.6963
C -0.1781 -1.0975 -2.1920
H -0.7932 -2.4247 -4.5566
H -0.6498 -0.7297 1.3488
O 2.3974 -0.0392 6.0453
H 2.4450 1.6648 4.3763
C -1.2638 -1.4636 -4.4114
S -1.9593 0.7607 -3.3724
N 1.6417 -0.6776 5.3270
C 1.2653 -0.0853 4.0395
C 0.3966 -0.7781 3.2110
H 1.8127 2.6714 2.1911
H 0.1587 2.7249 0.3222
H 0.1435 -2.1302 -2.2623
C -2.1608 -0.8683 -5.3304
H -2.4579 -1.3157 -6.2657
C 0.0388 1.0150 -0.8668
C -2.6181 0.3433 -4.8942
C 1.4211 1.7044 2.4763
H -3.3057 1.0113 -5.3845
C 0.2528 -0.3951 -1.1217

OB(O)/C=C\C=C/B(O)O, C4H8B2O4:

Frequencies (harmonic, cm-1): 26, 40, 44, 108, 162, 246, 278, 278, 327, 428, 442, 515, 517, 554, 562, 590, 628, 688, 723, 764, 786, 800, 845, 1015, 1015, 1029, 1040, 1042, 1056, 1061, 1215, 1297, 1312, 1326, 1409, 1422, 1441, 1489, 1609, 1671, 3109, 3109, 3189, 3200, 3849, 3850, 3895, 3896
Zero-point energy: 358.3 kJ/mol
Entropy at 298.15 K (vibrations below 60 cm^-1 counted as 60): 427.4 J/(mol K)
Rotational constants (GHz): 4.106, 0.472, 0.423

18
C4H8B2O4
H 0.0589 3.8456 -0.9657
H 2.3186 0.9689 1.0618
O -0.0614 -2.9004 0.7719
C -1.3897 -1.1295 -0.5219
H -0.0794 -3.8299 1.0111
O 0.0524 2.9094 -0.7538
H -0.9555 0.9065 -0.8130
B 1.1406 2.5765 -0.0024
H 0.9779 -0.9175 0.7664
C 1.4013 1.1235 0.4981
O 2.0105 3.5917 0.2994
B -1.1452 -2.5737 0.0115
H -2.7676 -3.3068 -0.8027
O -2.0281 -3.5853 -0.2637
H -2.3043 -0.9788 -1.0912
C 0.6414 0.0177 0.3391
C -0.6246 -0.0257 -0.3747
H 2.7541 3.3078 0.8299